# Conformers of C1CC[C@H]2C[C@H]3CCCCNC[C@@H]3C[C@@H]2CC1, calculated (isolated molecules, atoms numbered as in the SMILES, hydrogens last, ±0.1 kcal/mol)

conformer	shape	ΔE (kcal/mol)
1	C3 on C4 equatorial; C7 on C6 equatorial; C12 on C13 equatorial; C16 on C15 equatorial	0.00
2	C3 on C4 equatorial; C7 on C6 equatorial; C12 on C13 equatorial; C16 on C15 equatorial	0.37
3	C3 on C4 equatorial; C7 on C6 equatorial; C12 on C13 equatorial; C16 on C15 equatorial	1.23
4	C3 on C4 equatorial; C7 on C6 equatorial; C12 on C13 equatorial; C16 on C15 equatorial	1.49
5	C3 on C4 equatorial; C7 on C6 equatorial; C12 on C13 equatorial; C16 on C15 equatorial	2.03